Conformers (calculated, gas phase, atoms numbered as in the SMILES, hydrogens last, from a machine-learned potential, ±0.004 eV)

CN[C@@H]1C[C@H]([Si](C)(C)C)C[C@@H]1N:

conformer	shape	ΔE (eV)
1	C1-N2-C3-C4 -82°; C4-C5-Si6-C7 64°; C10-C11-N12-H33 162°; hydrogen bond N2-H···N12 2.27 Å	0.000
2	C1-N2-C3-C4 -166°; C4-C5-Si6-C7 -64°; C10-C11-N12-H33 -160°	0.011
3	C1-N2-C3-C4 -70°; C4-C5-Si6-C7 -64°; C10-C11-N12-H33 72°	0.013
4	C1-N2-C3-C4 -168°; C4-C5-Si6-C7 177°; C10-C11-N12-H33 -40°	0.029
5	C1-N2-C3-C4 -76°; C4-C5-Si6-C7 -178°; C10-C11-N12-H33 -83°	0.047

CN[C@@H]1C[C@H]([Si](C)(C)C)C[C@H]1N:

conformer	shape	ΔE (eV)
1	C1-N2-C3-C4 -76°; C4-C5-Si6-C7 -65°; C10-C11-N12-H33 45°	0.000
2	C1-N2-C3-C4 -65°; C4-C5-Si6-C7 56°; C10-C11-N12-H33 171°	0.040
3	C1-N2-C3-C4 -78°; C4-C5-Si6-C7 63°; C10-C11-N12-H33 179°	0.046
4	C1-N2-C3-C4 -65°; C4-C5-Si6-C7 -65°; C10-C11-N12-H33 -45°	0.064
5	C1-N2-C3-C4 -175°; C4-C5-Si6-C7 61°; C10-C11-N12-H33 177°	0.088

C#CC[C@@H](C)COC(C)=O:

conformer	shape	ΔE (eV)
1	C2-C3-C4-C5 -61°; C3-C4-C6-O7 57°; C4-C6-O7-C8 83°; C6-O7-C8-C9 -180°	0.000
2	C2-C3-C4-C5 -62°; C3-C4-C6-O7 59°; C4-C6-O7-C8 -180°; C6-O7-C8-C9 179°	0.002
3	C2-C3-C4-C5 176°; C3-C4-C6-O7 -62°; C4-C6-O7-C8 -178°; C6-O7-C8-C9 -179°	0.013
4	C2-C3-C4-C5 65°; C3-C4-C6-O7 60°; C4-C6-O7-C8 84°; C6-O7-C8-C9 -179°	0.014
5	C2-C3-C4-C5 64°; C3-C4-C6-O7 62°; C4-C6-O7-C8 -180°; C6-O7-C8-C9 -179°	0.015

CC(C)(C)[C@@H]1CCCC[C@@H]1C(F)(F)CC(F)(F)F:

conformer	shape	ΔE (eV)
1	C1-C2-C5-C6 172°; C9-C10-C11-F12 171°; C10-C11-C14-C15 59°; C11-C14-C15-F16 174°; C2 on C5 equatorial; C11 on C10 axial	0.000
2	C1-C2-C5-C6 174°; C9-C10-C11-F12 -80°; C10-C11-C14-C15 165°; C11-C14-C15-F16 168°; C2 on C5 equatorial; C11 on C10 axial	0.037
3	C1-C2-C5-C6 57°; C9-C10-C11-F12 45°; C10-C11-C14-C15 -171°; C11-C14-C15-F16 72°; C2 on C5 equatorial; C11 on C10 axial	0.115
4	C1-C2-C5-C6 171°; C9-C10-C11-F12 175°; C10-C11-C14-C15 -113°; C11-C14-C15-F16 -66°; C2 on C5 equatorial; C11 on C10 axial	0.124